Electron affinities of radicals, computed (gas phase, 298.15 K, from a machine-learned potential, ±0.4 kcal/mol)

radical: anion, electron affinity (kcal/mol)
CC1=C[N]N=C1: Cc1cn[n-]c1, 63.4